Proton affinities, computed (gas phase, 298.15 K, ±2 kJ/mol):

COCC(C#N)CC(C)(C)C

{"ion_formed": "COCC(C#[NH+])CC(C)(C)C", "atom": "N", "proton_affinity_kj_per_mol": 830}
{"ion_formed": "C[OH+]CC(C#N)CC(C)(C)C", "atom": "O", "proton_affinity_kj_per_mol": 803}

C#CC(O)C(=O)OCF

{"ion_formed": "C#CC(O)C(=[OH+])OCF", "atom": "O", "proton_affinity_kj_per_mol": 803}
{"ion_formed": "C#CC([OH2+])C(=O)OCF", "atom": "O", "proton_affinity_kj_per_mol": 775}
{"ion_formed": "C#CC(O)C(=O)[OH+]CF", "atom": "O", "proton_affinity_kj_per_mol": 728}

CC1(S(=O)(=O)c2cccc(C(F)(F)F)c2)CCCCC1S(C)(=O)=O

{"ion_formed": "CC1(S(=O)(=O)c2cccc(C(F)(F)F)c2)CCCCC1S(C)(=O)=[OH+]", "atom": "O", "proton_affinity_kj_per_mol": 884}
{"ion_formed": "CC1(S(=O)(=[OH+])c2cccc(C(F)(F)F)c2)CCCCC1S(C)(=O)=O", "atom": "O", "proton_affinity_kj_per_mol": 883}

C#Cc1cccc(CN)n1

{"ion_formed": "C#Cc1cccc(CN)[nH+]1", "atom": "N", "proton_affinity_kj_per_mol": 978}
{"ion_formed": "C#Cc1cccc(C[NH3+])n1", "atom": "N", "proton_affinity_kj_per_mol": 953}

c1nnc2c(n1)NCC2

{"ion_formed": "c1nc2c(n[nH+]1)CCN2", "atom": "N", "proton_affinity_kj_per_mol": 965}
{"ion_formed": "c1n[nH+]c2c(n1)NCC2", "atom": "N", "proton_affinity_kj_per_mol": 920}
{"ion_formed": "c1nnc2c([nH+]1)NCC2", "atom": "N", "proton_affinity_kj_per_mol": 896}
{"ion_formed": "c1nnc2c(n1)[NH2+]CC2", "atom": "N", "proton_affinity_kj_per_mol": 821}

c1ccc(C2CCC2)nc1 (2-cyclobutylpyridine)

{"ion_formed": "c1ccc(C2CCC2)[nH+]c1", "atom": "N", "proton_affinity_kj_per_mol": 957}

CNc1coc(NC(C)C)n1

{"ion_formed": "CNc1coc(NC(C)C)[nH+]1", "atom": "N", "proton_affinity_kj_per_mol": 959}
{"ion_formed": "C[NH2+]c1coc(NC(C)C)n1", "atom": "N", "proton_affinity_kj_per_mol": 919}
{"ion_formed": "CNc1coc([NH2+]C(C)C)n1", "atom": "N", "proton_affinity_kj_per_mol": 886}

CC(C)(S)CC1CC1

{"ion_formed": "CC(C)([SH2+])CC1CC1", "atom": "S", "proton_affinity_kj_per_mol": 835}

C=CC(C=O)NC(=O)c1ccccc1

{"ion_formed": "C=CC(C=O)NC(=[OH+])c1ccccc1", "atom": "O", "proton_affinity_kj_per_mol": 909}

CC(=O)Nc1ccc(CN)nn1

{"ion_formed": "CC(=O)Nc1ccc(CN)[nH+]n1", "atom": "N", "proton_affinity_kj_per_mol": 977}
{"ion_formed": "CC(=O)Nc1ccc(CN)n[nH+]1", "atom": "N", "proton_affinity_kj_per_mol": 969}
{"ion_formed": "CC(=O)Nc1ccc(C[NH3+])nn1", "atom": "N", "proton_affinity_kj_per_mol": 945}

C#CC1CC(C(N)=O)CCC1=O

{"ion_formed": "C#CC1CC(C(N)=[OH+])CCC1=O", "atom": "O", "proton_affinity_kj_per_mol": 884}
{"ion_formed": "C#CC1CC(C(N)=O)CCC1=[OH+]", "atom": "O", "proton_affinity_kj_per_mol": 873}